**Bond dissociation enthalpies of COC(=O)CS(=O)(=O)NCCO (calculated, gas phase, 298.15 K, machine-learned potential, ±0.5 kcal/mol)**

bond: radicals formed | bond dissociation enthalpy (kcal/mol)
- O-H: COC(=O)CS(=O)(=O)NCC[O] + [H] | 106.8
- N-H: COC(=O)CS(=O)(=O)[N]CCO + [H] | 103.6
- C-O: C[O] + O=[C]CS(=O)(=O)NCCO | 102.6
- C-H: [CH2]OC(=O)CS(=O)(=O)NCCO + [H] | 100.4
- C-H: COC(=O)[CH]S(=O)(=O)NCCO + [H] | 99.1
- C-O: [CH2]CNS(=O)(=O)CC(=O)OC + [OH] | 95.8
- C-H: COC(=O)CS(=O)(=O)NC[CH]O + [H] | 94.6
- C-C: CO[C]=O + [CH2]S(=O)(=O)NCCO | 94.3
- C-N: COC(=O)CS([NH])(=O)=O + [CH2]CO | 93.5
- C-H: COC(=O)CS(=O)(=O)N[CH]CO + [H] | 93.4
- C-O: [CH3] + [O]C(=O)CS(=O)(=O)NCCO | 90.9
- C-C: [CH2]NS(=O)(=O)CC(=O)OC + [CH2]O | 83.6
- N-S: COC(=O)C[S](=O)=O + [NH]CCO | 77.2
- C-S: [CH2]C(=O)OC + O=[S](=O)NCCO | 68.8